Isomers of C9H10O3S, computed (gas phase, 298.15 K, ±2 kJ/mol)

isomer: relative enthalpy (kJ/mol)
O=C(OCS)OCc1ccccc1: 0
CC(=O)COC(=O)Cc1cccs1: 21
O=C(/C=C(\O)c1cccs1)CCO: 39
C=CCOS(=O)(=O)c1ccccc1: 119
C=C[C@H](OC(=O)CS)c1ccco1: 135